Computed bonds broken and formed (isolated molecules, 298.15 K, bond dissociation enthalpies in kJ/mol, from a machine-learned potential, ±2 kJ/mol)

C#CCOC(=O)C(N)C#C + hydrogen chloride, Cl -> C#CC(Cl)OC(=O)C(N)C#C + hydrogen, [H][H]; broken C-H in C#CCOC(=O)C(N)C#C 367.9, Cl-H in hydrogen chloride, Cl 431.1; formed C-Cl in C#CC(Cl)OC(=O)C(N)C#C 287.8, H-H in hydrogen, [H][H] 435.4; ΔH 799.0 - 723.2 = 75.8 kJ/mol

N#CCCCCF + hydrogen chloride, Cl -> FCCl + CCCC#N; broken C-C in N#CCCCCF 386.6, Cl-H in hydrogen chloride, Cl 431.1; formed C-Cl in FCCl 355.1, C-H in CCCC#N 426.5; ΔH 817.7 - 781.6 = 36.1 kJ/mol

CS(=O)(=O)C1CCC(=O)C(C(F)(F)F)C1 + ammonia, N -> CS(N)(=O)=O + O=C1CCCCC1C(F)(F)F; broken S-C in CS(=O)(=O)C1CCC(=O)C(C(F)(F)F)C1 295.3, N-H in ammonia, N 448.6; formed S-N in CS(N)(=O)=O 328.2, C-H in O=C1CCCCC1C(F)(F)F 416.9; ΔH 743.9 - 745.1 = -1.2 kJ/mol

CC(C)C1CCN1 + hydrogen sulfide, S -> CC(C)S + C1CNC1; broken C-C in CC(C)C1CCN1 361.7, S-H in hydrogen sulfide, S 380.5; formed C-S in CC(C)S 308.3, C-H in C1CNC1 397.2; ΔH 742.2 - 705.5 = 36.7 kJ/mol

CN(C)NC(=O)NC1CCC1 + ammonia, N -> aminocyclobutane, NC1CCC1 + CN(C)NC(N)=O; broken C-N in CN(C)NC(=O)NC1CCC1 407.8, N-H in ammonia, N 448.6; formed C-N in aminocyclobutane, NC1CCC1 370.3, N-H in CN(C)NC(N)=O 466.1; ΔH 856.4 - 836.4 = 20.0 kJ/mol